Reaction enthalpies from bond strengths, computed (gas phase, 298.15 K, bond dissociation enthalpies in kJ/mol, ±2 kJ/mol):

CC(=O)NCC(C)C(C)(C)C + OO -> O + CC(=O)NCC(CO)C(C)(C)C; broken H-C in CC(=O)NCC(C)C(C)(C)C 422.9, O-O in OO 209.5; formed H-O in O 496.4, C-O in CC(=O)NCC(CO)C(C)(C)C 407.6; ΔH 632.4 - 904.0 = -271.6 kJ/mol

N#Cc1cccc(C2CC2)n1 + CCl -> C + N#Cc1cccc(C2(Cl)CC2)n1; broken H-C in N#Cc1cccc(C2CC2)n1 425.3, C-Cl in CCl 349.7; formed H-C in C 438.0, C-Cl in N#Cc1cccc(C2(Cl)CC2)n1 352.0; ΔH 775.0 - 790.0 = -15.0 kJ/mol